## Electron affinities of radicals, calculated (gas phase, 298.15 K, machine-learned potential, ±3 kJ/mol)

radical,anion,electron affinity (kJ/mol)
[CH2]C(=O)Nc1ccncc1Cc1ccccc1,[CH2-]C(=O)Nc1ccncc1Cc1ccccc1,211
CC(=O)[N]c1ccncc1Cc1ccccc1,CC(=O)[N-]c1ccncc1Cc1ccccc1,311